Conformers of N#CC/C=C\C=C/c1ccccc1 (computed, gas phase, atoms numbered as in the SMILES, hydrogens last, machine-learned potential, ±0.1 kcal/mol):

conformer: shape, ΔE (kcal/mol)
- 1: C2-C3-C4-C5 131°; C4-C5-C6-C7 -172°; C6-C7-C8-C9 39°, 0.00
- 2: C2-C3-C4-C5 -140°; C4-C5-C6-C7 -50°; C6-C7-C8-C9 141°, 0.85
- 3: C2-C3-C4-C5 121°; C4-C5-C6-C7 -56°; C6-C7-C8-C9 140°, 1.42
- 4: C2-C3-C4-C5 43°; C4-C5-C6-C7 49°; C6-C7-C8-C9 45°, 2.03